## Reaction enthalpies from bond strengths (computed, isolated molecules, 298.15 K, bond dissociation enthalpies in kcal/mol, from a machine-learned potential, ±0.5 kcal/mol)

CC(C)C(C)CC#N + water (O) → methanol (CO) + CCC(C)CC#N: ΔH 15.3 kcal/mol
  broken: C-C in CC(C)C(C)CC#N 87.7, O-H in water (O) 118.6
  formed: C-O in methanol (CO) 91.8, C-H in CCC(C)CC#N 99.2

CC(C)C(C)CF + bromine (BrBr) → CC(Br)CF + CC(C)Br: ΔH -10.8 kcal/mol
  broken: C-C in CC(C)C(C)CF 85.4, Br-Br in bromine (BrBr) 46.0
  formed: C-Br in CC(Br)CF 71.0, C-Br in CC(C)Br 71.2